# Calculated bonds broken and formed (gas phase, 298.15 K, bond dissociation enthalpies in kcal/mol, machine-learned potential, ±0.6 kcal/mol)

COc1ccc(C2C(=O)NC2C(=O)O)cc1 + chlorine (ClCl) -> COc1ccc(C2C(=O)NC2Cl)cc1 + O=C(O)Cl; broken C-C in COc1ccc(C2C(=O)NC2C(=O)O)cc1 90.5, Cl-Cl in chlorine (ClCl) 57.8; formed C-Cl in COc1ccc(C2C(=O)NC2Cl)cc1 84.7, C-Cl in O=C(O)Cl 84.1; ΔH 148.3 - 168.8 = -20.5 kcal/mol

CC(=O)Nc1cccc(C(=O)NCN)c1 + hydrogen bromide (Br) -> NBr + CNC(=O)c1cccc(NC(C)=O)c1; broken N-C in CC(=O)Nc1cccc(C(=O)NCN)c1 82.5, Br-H in hydrogen bromide (Br) 87.2; formed N-Br in NBr 52.1, C-H in CNC(=O)c1cccc(NC(C)=O)c1 93.1; ΔH 169.7 - 145.2 = 24.5 kcal/mol